## Calculated geometry (isolated molecules, Å, at the energy minimum)

15
C4H5BN2O3
C -0.97 -2.40 -1.47
N -0.71 -0.04 -1.80
O 2.06 1.20 1.29
H -1.24 1.01 0.44
B 0.72 1.24 1.49
C -1.23 -1.14 -2.14
O 1.40 -0.25 -0.97
C 0.24 0.01 -0.74
H 2.27 0.65 0.52
C -0.31 0.45 0.57
H 0.89 2.37 3.05
H -0.59 -0.46 1.11
O 0.20 1.95 2.53
N -0.79 -3.40 -0.92
H -1.93 -1.17 -2.97
SMILES: N#C/C=N\C(=O)CB(O)O

27
C10H14N2S
C -1.28 -1.30 2.56
H 1.17 -0.98 0.14
H 0.36 0.45 -4.32
H -1.28 -1.34 3.65
H -0.29 1.05 0.42
C -2.16 -0.15 2.08
H 3.82 1.97 -1.39
H -0.26 -1.99 0.09
C 1.81 1.20 -1.39
C -2.13 -0.04 0.55
C -0.70 0.10 0.05
C 0.15 -1.07 0.51
N 2.25 1.19 -4.11
H 1.71 1.23 -0.31
H -3.18 -0.29 2.42
H 0.75 -2.01 2.36
C 1.10 0.78 -3.60
N 3.22 1.62 -3.30
C 0.15 -1.16 2.04
H -2.73 0.81 0.22
H -2.58 -0.94 0.11
C 0.80 0.76 -2.22
S -0.79 0.22 -1.76
H 0.60 -0.26 2.46
C 3.00 1.61 -1.99
H -1.80 0.79 2.51
H -1.70 -2.25 2.21
SMILES: c1cc(SC2CCCCC2)cnn1

28
C9H17NO
N 0.51 -0.56 -0.72
C 0.35 -3.01 -0.64
C -0.34 0.01 -1.62
H -1.01 3.90 1.20
H 1.31 -1.79 -2.11
H 0.18 -3.03 0.44
H -1.98 1.04 1.73
C 0.32 -0.05 0.63
H -0.61 -2.97 -1.15
H -2.39 3.46 2.21
H 1.27 0.03 1.16
H -0.34 -0.70 1.21
C -1.79 3.15 1.36
C -1.19 1.78 1.57
H 3.12 -2.71 -0.73
H -0.58 1.78 2.48
H -2.44 3.16 0.48
C 2.57 -1.84 -0.37
H -2.11 0.78 -0.74
C -0.33 1.32 0.40
H -1.14 2.01 -1.54
C 1.20 -1.80 -1.02
H 0.86 -3.93 -0.91
H 3.15 -0.95 -0.62
C -1.09 1.13 -0.91
H 0.47 2.05 0.24
O -0.49 -0.35 -2.77
H 2.50 -1.91 0.71
SMILES: CC[C@@H]1CC(=O)N(C(C)C)C1

14
C6H5NO2
C -1.99 0.63 -0.77
C -1.31 2.40 0.60
C 0.23 0.41 0.39
H 1.76 -1.85 0.98
H 1.50 -2.68 -0.58
H 0.31 0.24 1.47
C 0.34 -0.92 -0.31
C -1.04 1.12 0.05
O -0.56 -1.29 -1.03
H 1.10 1.02 0.12
C 1.59 -1.72 -0.09
O -2.89 0.38 -1.43
N -1.47 3.44 1.09
H 2.44 -1.18 -0.49
SMILES: CC(=O)CC(=C=O)C#N

30
C14H14O2
C 1.45 -1.31 3.72
C -1.18 1.46 -0.73
H 1.18 -1.31 -2.14
H -2.03 1.21 -2.66
C -0.48 0.72 0.13
C -1.04 1.37 -2.22
C 0.17 -3.10 2.03
C -1.45 3.71 -3.25
H -0.32 -3.78 1.36
H 1.42 0.06 2.08
C 1.15 -0.93 2.41
C 0.51 -0.31 -0.30
C 0.52 -1.83 1.56
C 1.11 -2.57 4.19
H 1.34 -2.86 5.21
H -1.89 2.19 -0.35
O 0.18 -1.59 0.27
O -0.74 2.88 -4.18
C -0.53 2.68 -2.78
H -1.14 4.75 -3.25
H -2.52 3.53 -3.20
C 0.55 -0.51 -1.78
H 0.20 -4.45 3.69
H 1.94 -0.61 4.37
C -0.15 0.24 -2.64
H -0.64 0.83 1.19
H 1.52 -0.04 0.04
H 0.45 2.97 -2.43
C 0.47 -3.47 3.34
H -0.06 0.07 -3.70
SMILES: c1ccc(O[C@H]2C=C[C@H]([C@@H]3CO3)C=C2)cc1

27
C11H12N2O2
C -0.43 0.85 -0.87
H 1.55 0.01 -0.78
C -1.39 2.56 -2.20
H -2.98 -1.11 1.84
H 1.87 1.88 -1.74
C -1.26 -2.27 2.39
C 0.09 -2.52 2.19
H 1.00 3.23 -0.98
N 0.61 0.05 -0.43
C 0.82 -1.79 1.25
H -2.54 0.99 -0.29
H -1.80 -2.85 3.12
C 2.25 -2.00 0.98
H 3.73 -3.01 1.46
H 1.10 3.10 -2.75
O 2.89 -1.38 0.16
N -0.23 1.75 -1.90
C -1.58 0.53 -0.18
O 2.81 -2.97 1.74
C 0.14 -0.80 0.53
H -1.65 3.24 -1.38
C -1.23 -0.54 0.72
H -2.24 1.92 -2.41
H -1.18 3.16 -3.09
C -1.93 -1.29 1.67
C 1.00 2.53 -1.82
H 0.60 -3.29 2.75
SMILES: CN(C)c1cc2cccc(C(=O)O)c2[nH]1